## Enthalpies of isomers of C15H25NOS, computed (isolated molecules, 298.15 K, from a machine-learned potential, ±0.3 kcal/mol)

isomer                                                 enthalpy above the lowest of these (kcal/mol)
C1CS[C@@H]2CC[C@@H](CN3CC[C@@H]4OCC[C@H]43)[C@H]2C1    15.0
C1CS[C@@H]2CC[C@@H](CN3CC[C@H]4OCC[C@H]43)[C@H]2C1     1.0
C1CS[C@@H]2CC[C@@H](CN3CC[C@@H]4OCC[C@@H]43)[C@@H]2C1  1.0
C1CS[C@@H]2CC[C@H](CN3CC[C@@H]4OCC[C@@H]43)[C@@H]2C1   0.0